Electron affinities of radicals, calculated (gas phase, 298.15 K, ±0.5 kcal/mol):

radical              anion                 electron affinity (kcal/mol)
CCCNCC[NH]           CCCNCC[NH-]           21.8
CCC[N]CCN            CCC[N-]CCN            23.8
CC(O)C(=O)OCC[NH]    CC(O)C(=O)OCC[NH-]    28.6
C[C](O)C(=O)OCCN     C[C-](O)C(=O)OCCN     29.1
C[C](CC=O)S(C)=O     C[C-](CC=O)S(C)=O     39.3
CO[CH]C(=O)F         CO[CH-]C(=O)F         40.8
[CH2]C(=O)C=CCC      [CH2-]C(=O)C=CCC      44.6
[CH2]C(=O)OCN=NC     [CH2-]C(=O)OCN=NC     44.7
[CH2]S(=O)C(C)CC=O   [CH2-]S(=O)C(C)CC=O   46.5
[CH2]C(=O)OCC(=O)OO  [CH2-]C(=O)OCC(=O)OO  51.4
CC(=O)O[CH]C(=O)OO   CC(=O)O[CH-]C(=O)OO   54.1
CC([CH]C=O)S(C)=O    CC([CH-]C=O)S(C)=O    58.7
CC([O])C(=O)OCCN     CC([O-])C(=O)OCCN     61.9
CC(=O)OCC(=O)O[O]    CC(=O)OCC(=O)O[O-]    64.0